# Computed heats of reaction (isolated molecules, 298.15 K, ±3 kJ/mol)

{"reaction": "CCC1C=C1Cl + BrBr → CCC1C(Br)C1(Cl)Br", "type": "addition of bromine to the C=C bond", "delta_h_kj_per_mol": -193, "delta_g_kj_per_mol": -143, "log10_k": 25.1}
{"reaction": "CCC1C=C1Cl + Cl → CCC1CC1(Cl)Cl", "type": "addition of hydrogen chloride to the C=C bond", "delta_h_kj_per_mol": -155, "delta_g_kj_per_mol": -107, "log10_k": 18.8}
{"reaction": "CCC1C=C1Cl + Br → CCC1C(Cl)C1Br", "type": "addition of hydrogen bromide to the C=C bond", "delta_h_kj_per_mol": -167, "delta_g_kj_per_mol": -120, "log10_k": 21.1}
{"reaction": "CCC1C=C1Cl + O → CCC1CC1(O)Cl", "type": "addition of water to the C=C bond", "delta_h_kj_per_mol": -156, "delta_g_kj_per_mol": -106, "log10_k": 18.6}
{"reaction": "COCC=CNC(C)=O + BrBr → COCC(Br)C(Br)NC(C)=O", "type": "addition of bromine to the C=C bond", "delta_h_kj_per_mol": -104, "delta_g_kj_per_mol": -53, "log10_k": 9.3}
{"reaction": "COCC=CNC(C)=O + ClCl → COCC=CNC(=O)CCl + Cl", "type": "chlorination of a saturated carbon", "delta_h_kj_per_mol": -112, "delta_g_kj_per_mol": -109, "log10_k": 19.1}
{"reaction": "COCC=CNC(C)=O + ClCl → CC(=O)NC=CCOCCl + Cl", "type": "chlorination of a saturated carbon", "delta_h_kj_per_mol": -127, "delta_g_kj_per_mol": -126, "log10_k": 22.0}
{"reaction": "COCC=CNC(C)=O + O → COCC(O)CNC(C)=O", "type": "addition of water to the C=C bond", "delta_h_kj_per_mol": -40, "delta_g_kj_per_mol": 9, "log10_k": -1.5}
{"reaction": "O=[N+]([O-])C1NCCCO1 + ClCl → O=[N+]([O-])C1NCC(Cl)CO1 + Cl", "type": "chlorination of a saturated carbon", "delta_h_kj_per_mol": -127, "delta_g_kj_per_mol": -125, "log10_k": 21.9}
{"reaction": "O=[N+]([O-])C1NCCCO1 + ClCl → O=[N+]([O-])C1NCCC(Cl)O1 + Cl", "type": "chlorination of a saturated carbon", "delta_h_kj_per_mol": -135, "delta_g_kj_per_mol": -132, "log10_k": 23.1}
{"reaction": "O=[N+]([O-])C1NCCCO1 + 3 [H][H] → NC1NCCCO1 + 2 O", "type": "reduction of the nitro group with hydrogen", "delta_h_kj_per_mol": -470, "delta_g_kj_per_mol": -455, "log10_k": 79.7}
{"reaction": "O=CC1CC(S)C(=O)O1 + ClCl → O=CC1CC(S)(Cl)C(=O)O1 + Cl", "type": "chlorination of a saturated carbon", "delta_h_kj_per_mol": -109, "delta_g_kj_per_mol": -106, "log10_k": 18.6}
{"reaction": "O=CC1CC(S)C(=O)O1 + NO → O=C1OC(C=NO)CC1S + O", "type": "oxime formation", "delta_h_kj_per_mol": -58, "delta_g_kj_per_mol": -53, "log10_k": 9.2}
{"reaction": "O=CC1CC(S)C(=O)O1 + C#N → N#CC(O)C1CC(S)C(=O)O1", "type": "addition of hydrogen cyanide to the carbonyl group", "delta_h_kj_per_mol": -63, "delta_g_kj_per_mol": -17, "log10_k": 2.9}
{"reaction": "O=CC1CC(S)C(=O)O1 + [H][H] → O=C1OC(CO)CC1S", "type": "hydrogenation of the C=O bond", "delta_h_kj_per_mol": -89, "delta_g_kj_per_mol": -53, "log10_k": 9.3}
{"reaction": "C#CC1CCCC1OC + ClCl → C#CC1CCCC1(Cl)OC + Cl", "type": "chlorination of a saturated carbon", "delta_h_kj_per_mol": -143, "delta_g_kj_per_mol": -140, "log10_k": 24.5}
{"reaction": "C#CC1CCCC1OC + ClCl → C#CC1(Cl)CCCC1OC + Cl", "type": "chlorination of a saturated carbon", "delta_h_kj_per_mol": -118, "delta_g_kj_per_mol": -116, "log10_k": 20.4}
{"reaction": "C#CC1CCCC1OC + [H][H] → C=CC1CCCC1OC", "type": "hydrogenation of the C#C bond to C=C", "delta_h_kj_per_mol": -166, "delta_g_kj_per_mol": -129, "log10_k": 22.7}
{"reaction": "C#CC1CCCC1OC + C → C#C + COC1CCCC1C", "type": "exchange of groups with methane", "delta_h_kj_per_mol": 31, "delta_g_kj_per_mol": 28, "log10_k": -4.9}
{"reaction": "C#CCC(=O)C=CC=C + Cl → C#CCC(=O)C=CCCCl", "type": "addition of hydrogen chloride to the C=C bond", "delta_h_kj_per_mol": -42, "delta_g_kj_per_mol": 1, "log10_k": -0.2}
{"reaction": "C#CCC(=O)C=CC=C + C → C#C + C=CC=CC(=O)CC", "type": "exchange of groups with methane", "delta_h_kj_per_mol": 21, "delta_g_kj_per_mol": 22, "log10_k": -3.8}
{"reaction": "C#CCC(=O)C=CC=C + Cl → C#CCC(=O)C(Cl)CC=C", "type": "addition of hydrogen chloride to the C=C bond", "delta_h_kj_per_mol": -29, "delta_g_kj_per_mol": 16, "log10_k": -2.9}
{"reaction": "C#CCC(=O)C=CC=C + [H][H] → C#CCC(=O)CCC=C", "type": "hydrogenation of the C=C bond", "delta_h_kj_per_mol": -98, "delta_g_kj_per_mol": -62, "log10_k": 10.8}